Bonds broken and formed, calculated (gas phase, 298.15 K, bond dissociation enthalpies in kJ/mol, from a machine-learned potential, ±2 kJ/mol)

C=CC1C(=O)NC(=O)C1OC + hydrogen chloride (Cl) -> COC1C(=O)NC(=O)C1Cl + ethylene (C=C); broken C-C in C=CC1C(=O)NC(=O)C1OC 404.9, Cl-H in hydrogen chloride (Cl) 431.1; formed C-Cl in COC1C(=O)NC(=O)C1Cl 317.4, C-H in ethylene (C=C) 462.1; ΔH 836.0 - 779.5 = 56.5 kJ/mol

C=CC1CC(=O)NC1=O + chloromethane (CCl) -> methane (C) + C=CC1(Cl)CC(=O)NC1=O; broken H-C in C=CC1CC(=O)NC1=O 329.1, C-Cl in chloromethane (CCl) 349.7; formed H-C in methane (C) 438.0, C-Cl in C=CC1(Cl)CC(=O)NC1=O 250.8; ΔH 678.8 - 688.8 = -10.0 kJ/mol

C=CCC1C(=O)NC(=O)C1C#N + methane (C) -> C=CCC1C(=O)NC(=O)C1C + hydrogen cyanide (C#N); broken C-C in C=CCC1C(=O)NC(=O)C1C#N 462.3, C-H in methane (C) 438.0; formed C-C in C=CCC1C(=O)NC(=O)C1C 358.0, C-H in hydrogen cyanide (C#N) 528.3; ΔH 900.3 - 886.3 = 14.0 kJ/mol